Calculated geometry (isolated molecules, Å, at the energy minimum):

16
C4H7FN2O2
H -1.6578 -1.3309 0.8459
C 0.2494 0.4604 0.4582
C -1.1111 -2.7718 -0.6113
O -0.7879 -2.6988 -1.7725
F -0.1052 3.4524 -0.2894
O -0.1406 0.6545 1.5925
N 0.0640 -0.7218 -0.1914
N 0.9729 1.4008 -0.2586
H -1.7071 -3.6184 -0.2377
H 1.8778 3.2450 -0.2069
H 0.2173 -0.8145 -1.1820
H 0.9604 2.7555 1.2631
C -0.7405 -1.7414 0.4134
H -0.2204 -2.2451 1.2335
H 1.1318 1.2331 -1.2362
C 0.9969 2.7410 0.1797
SMILES: O=CCNC(=O)NCF

15
C7H6O2
C -1.1239 0.7780 -1.8601
H -2.0214 1.9052 -0.5614
H 2.5993 -0.8582 0.5640
H -0.0724 -1.6516 4.4956
C -0.1106 0.2262 -0.9269
H -0.6555 0.9475 -2.8258
C 0.0854 -1.3445 3.4917
H 1.8446 0.1652 -1.8703
C 0.4950 -0.5810 1.0201
H -1.9323 0.0542 -1.9937
C 0.2655 -0.9917 2.3519
O -1.6396 2.0290 -1.4332
O -0.5752 -0.1148 0.3078
C 1.2224 -0.0170 -1.0122
C 1.6188 -0.5465 0.2524
SMILES: C#Cc1ccc(CO)o1

30
C8H10N6O4S2
N 2.1564 1.0589 -3.2779
C -1.4177 0.3267 1.1369
N -0.0830 0.8224 1.4427
H -2.1204 -4.6778 -0.8238
N 0.3166 1.0076 -2.0222
C 0.9102 -0.1086 1.9337
S 2.0096 -0.7741 0.5814
N -0.0914 -2.5243 0.3446
C 1.3373 0.3042 -2.6116
O 1.4827 -1.0205 -2.5612
S -0.5481 -2.7587 -2.1925
H -1.5589 -0.6207 1.6477
H 2.0361 1.2709 2.5410
H -1.7889 -4.3049 0.7831
H -1.5488 0.1645 0.0660
O 1.6308 2.3041 -3.1050
O 1.4744 2.4492 1.2582
C -0.7447 3.0170 0.5828
H -0.2546 3.9362 0.2829
N -1.8809 -3.9616 -0.1597
C 0.3116 2.0826 1.1061
O 1.7261 0.4229 2.9053
H 0.3918 -0.9718 2.3385
N 0.5028 2.2177 -2.3246
C 0.8123 -1.6926 -0.2961
H -2.1718 1.0260 1.4890
C 0.7067 -1.6916 -1.6472
H -1.2742 2.5906 -0.2662
C -0.8501 -3.1264 -0.5177
H -1.4721 3.2321 1.3660
SMILES: CC(=O)N(C)[C@H](O)Sc1nc(N)sc1Oc1nnon1

24
C13H10O
H 2.6542 0.6849 2.8798
H -0.1949 1.6071 2.2497
C 1.6781 1.1253 3.0320
C -1.9472 -1.2302 -1.6419
H -2.7265 -1.7238 -2.2045
H 3.0329 1.4781 0.6424
H -1.4849 0.0578 1.4685
C 0.2958 -0.3295 -1.4243
C 2.5432 0.5343 -1.2340
C 0.0240 0.0783 -0.0906
H -3.6390 -0.7801 1.3466
H 3.5178 0.7236 -1.6614
C 2.2719 0.9521 0.0827
C -0.7177 -0.9786 -2.1802
C 1.5746 -0.0892 -1.9772
C 1.0421 0.7342 0.6670
C -3.5285 -1.1242 0.3025
C 0.7829 1.1890 2.0430
H -0.4913 -1.2734 -3.1964
H 1.4480 1.5038 4.0168
O -4.4385 -1.6850 -0.2648
H 1.7729 -0.4014 -2.9936
C -2.2149 -0.8434 -0.3071
C -1.2553 -0.2097 0.4452
SMILES: C=Cc1cccc2ccc(C=O)cc12